# Calculated geometry and vibrations (gas phase, Å, at the energy minimum)

## COC(=O)[C@H]1C[C@H](NC(C)=O)C(=O)O1, C8H11NO5

25
C8H11NO5
C -2.3855 1.6119 -3.2401
O -1.3666 0.6390 -2.9616
C -1.5543 -0.0484 -1.8324
O -2.4946 0.0776 -1.0952
C -0.3721 -0.9619 -1.5685
C 0.6656 -0.2503 -0.6908
C 0.1050 -0.5355 0.6954
N 1.0512 -0.6050 1.7739
C 1.6350 0.5383 2.2296
C 2.4563 0.4035 3.4850
O 1.5039 1.5960 1.6385
C -0.5345 -1.8990 0.5057
O -0.7398 -2.7227 1.3467
O -0.8063 -2.0899 -0.8042
H -3.3492 1.1221 -3.3431
H -2.0897 2.0834 -4.1692
H -2.4356 2.3395 -2.4348
H 0.0309 -1.3285 -2.5070
H 1.6366 -0.7312 -0.8021
H 0.7628 0.8086 -0.9068
H -0.6915 0.1790 0.9218
H 0.9910 -1.4152 2.3696
H 1.9801 0.9858 4.2712
H 3.4392 0.8299 3.3039
H 2.5618 -0.6273 3.8142

Frequencies (harmonic, cm-1): 30, 36, 52, 66, 81, 98, 132, 152, 170, 231, 249, 275, 338, 360, 379, 435, 494, 527, 574, 637, 669, 674, 713, 764, 805, 854, 889, 948, 980, 1015, 1027, 1050, 1062, 1062, 1099, 1175, 1186, 1190, 1214, 1219, 1247, 1264, 1280, 1328, 1347, 1402, 1409, 1411, 1481, 1482, 1493, 1498, 1505, 1508, 1541, 1746, 1813, 1856, 3043, 3061, 3071, 3082, 3140, 3145, 3154, 3156, 3161, 3189, 3608
Zero-point energy: 516.4 kJ/mol
Entropy at 298.15 K (vibrations below 60 cm^-1 counted as 60): 507.3 J/(mol K)
Rotational constants (GHz): 1.161, 0.412, 0.336

## COC[Si](C)(C)[C@H]1NCN[C@H]2[C@H]1C[C@]2(Br)N(O)C#CCl, C12H21BrClN3O2Si

41
C12H21BrClN3O2Si
C -2.1081 3.7642 2.7206
O -1.6345 2.7325 1.8838
C -0.5790 3.1822 1.0427
Si 0.0188 1.7839 -0.0822
C -1.2493 1.4278 -1.3986
C 1.6375 2.3670 -0.8153
C 0.2973 0.2890 1.0352
N -1.0158 -0.1829 1.5474
C -0.9472 -1.5252 2.1256
N -0.8397 -2.5587 1.0760
C -0.1608 -1.9454 -0.0319
C 0.9144 -0.9645 0.4112
C 1.6168 -1.2068 -0.9519
C 0.8825 -2.5673 -0.9805
Br 1.9591 -3.9770 -0.0840
N 0.4103 -3.0257 -2.2401
O -0.4690 -4.1223 -2.0938
C 1.3463 -3.2265 -3.2034
C 2.1551 -3.3530 -4.0861
Cl 3.2573 -3.5212 -5.2835
H -2.4981 4.5975 2.1291
H -1.3100 4.1387 3.3687
H -2.9068 3.3520 3.3317
H 0.2585 3.5445 1.6572
H -0.9155 4.0396 0.4421
H -0.9142 0.6515 -2.0885
H -2.1763 1.0901 -0.9353
H -1.4616 2.3234 -1.9848
H 2.0177 1.6731 -1.5650
H 2.4017 2.4763 -0.0441
H 1.5145 3.3374 -1.2995
H 0.9526 0.6175 1.8592
H -1.4131 0.4958 2.1828
H -0.0888 -1.6361 2.7987
H -1.8515 -1.7082 2.7012
H -1.7675 -2.8430 0.7924
H -0.8420 -1.4259 -0.7150
H 1.5221 -1.4787 1.1570
H 1.2248 -0.5827 -1.7548
H 2.7011 -1.2302 -0.9815
H 0.0605 -4.8028 -1.6429

Frequencies (harmonic, cm-1): 22, 25, 40, 52, 64, 69, 84, 99, 100, 120, 129, 138, 156, 167, 176, 182, 186, 203, 210, 230, 243, 251, 286, 303, 316, 348, 352, 366, 385, 410, 430, 468, 504, 521, 554, 590, 608, 630, 637, 680, 695, 699, 713, 740, 775, 791, 827, 831, 847, 860, 876, 904, 938, 970, 992, 1011, 1029, 1043, 1074, 1086, 1118, 1148, 1154, 1160, 1184, 1187, 1211, 1221, 1231, 1243, 1247, 1264, 1287, 1289, 1294, 1302, 1310, 1321, 1332, 1384, 1407, 1430, 1446, 1451, 1458, 1461, 1468, 1469, 1472, 1476, 1489, 1490, 1497, 1516, 1520, 2308, 2913, 2950, 2980, 2988, 2996, 3016, 3028, 3028, 3054, 3064, 3078, 3106, 3107, 3112, 3117, 3123, 3133, 3158, 3534, 3550, 3618
Zero-point energy: 860.9 kJ/mol
Entropy at 298.15 K (vibrations below 60 cm^-1 counted as 60): 694.6 J/(mol K)
Rotational constants (GHz): 0.375, 0.120, 0.102

## COC[Si](C)(C)[C@H]1NCN[C@H]2[C@@H]1C[C@]2(Br)N(O)C#CCl, C12H21BrClN3O2Si

41
C12H21BrClN3O2Si
C -3.2715 2.0711 1.9472
O -2.1174 2.0377 1.1375
C -2.4357 1.7946 -0.2275
Si -0.8419 1.7801 -1.2463
C -1.2532 1.0087 -2.8995
C -0.1897 3.5101 -1.4422
C 0.4178 0.7175 -0.3272
N 0.8722 1.4082 0.8851
C 1.9325 0.6714 1.5242
N 1.5029 -0.6686 1.9404
C 0.7922 -1.4582 0.9856
C -0.0928 -0.7008 -0.0351
C 0.2809 -1.7496 -1.1150
C 1.4153 -2.2588 -0.2136
Br 3.1927 -1.6354 -0.7861
N 1.4230 -3.6734 0.0189
O 1.7303 -4.3828 -1.1829
C 2.2229 -4.0796 1.0407
C 2.8656 -4.4241 1.9985
Cl 3.7584 -4.8904 3.2881
H -2.9511 2.2502 2.9700
H -3.8103 1.1198 1.8967
H -3.9460 2.8725 1.6320
H -3.1241 2.5674 -0.5990
H -2.9681 0.8368 -0.3227
H -1.6240 -0.0111 -2.7852
H -2.0202 1.5851 -3.4197
H -0.3735 0.9747 -3.5440
H 0.7578 3.5097 -1.9826
H -0.8926 4.1388 -1.9905
H -0.0134 3.9535 -0.4630
H 1.2993 0.6397 -0.9763
H 0.0896 1.5318 1.5186
H 2.7739 0.6485 0.8267
H 2.2453 1.1978 2.4247
H 2.2437 -1.1903 2.3888
H 0.1914 -2.1997 1.5185
H -1.1445 -0.6815 0.2528
H 0.5826 -1.3612 -2.0838
H -0.4734 -2.5236 -1.2487
H 0.9530 -4.9367 -1.3040

Frequencies (harmonic, cm-1): 22, 24, 31, 49, 56, 74, 82, 89, 119, 126, 133, 140, 155, 163, 169, 180, 193, 194, 205, 238, 244, 262, 274, 288, 305, 321, 328, 347, 373, 379, 395, 457, 484, 522, 529, 558, 583, 646, 655, 690, 698, 709, 729, 742, 768, 811, 826, 835, 843, 865, 878, 919, 926, 962, 967, 983, 988, 1051, 1064, 1116, 1131, 1133, 1144, 1154, 1168, 1183, 1200, 1211, 1235, 1243, 1244, 1258, 1261, 1287, 1289, 1292, 1313, 1329, 1345, 1357, 1381, 1382, 1421, 1457, 1460, 1468, 1469, 1470, 1474, 1486, 1488, 1497, 1510, 1517, 1524, 2308, 2951, 2988, 2995, 2999, 3024, 3026, 3031, 3035, 3053, 3062, 3076, 3090, 3106, 3109, 3112, 3128, 3135, 3141, 3503, 3543, 3803
Zero-point energy: 859.9 kJ/mol
Entropy at 298.15 K (vibrations below 60 cm^-1 counted as 60): 696.7 J/(mol K)
Rotational constants (GHz): 0.400, 0.127, 0.115

## CC#CN1C[C@H]1c1ccc(C#N)cc1, C12H10N2

24
C12H10N2
C 3.6625 0.2095 -3.6718
C 2.8893 0.0422 -2.4435
C 2.2628 -0.0780 -1.4204
N 1.5839 -0.1646 -0.2412
C 1.3929 -1.5171 0.2971
C 0.2490 -0.7871 -0.3118
C -0.8147 -0.1886 0.5298
C -2.1488 -0.5060 0.2795
C -3.1592 0.0067 1.0799
C -2.8346 0.8498 2.1429
C -3.8737 1.3805 2.9770
N -4.7133 1.8058 3.6521
C -1.5008 1.1798 2.3946
C -0.4987 0.6623 1.5892
H 3.9102 -0.7548 -4.1115
H 3.0979 0.7811 -4.4060
H 4.5914 0.7408 -3.4723
H 1.8290 -2.3329 -0.2615
H 1.4496 -1.5760 1.3747
H -0.0566 -1.1229 -1.2945
H -2.3993 -1.1582 -0.5466
H -4.1932 -0.2387 0.8873
H -1.2604 1.8401 3.2149
H 0.5351 0.9262 1.7621

Frequencies (harmonic, cm-1): 16, 35, 41, 83, 107, 132, 181, 193, 249, 273, 328, 341, 408, 472, 484, 504, 537, 552, 565, 652, 690, 710, 751, 811, 846, 861, 873, 904, 975, 996, 1003, 1040, 1057, 1059, 1084, 1121, 1131, 1146, 1192, 1197, 1221, 1248, 1299, 1319, 1339, 1414, 1426, 1452, 1493, 1495, 1503, 1551, 1613, 1662, 2280, 2331, 3047, 3120, 3122, 3130, 3161, 3183, 3197, 3210, 3212, 3234
Zero-point energy: 489.7 kJ/mol
Entropy at 298.15 K (vibrations below 60 cm^-1 counted as 60): 481.4 J/(mol K)
Rotational constants (GHz): 2.513, 0.251, 0.249

## CC(C)(C)n1c(C(F)(F)F)nc(C(F)(F)F)c1Cl, C9H9ClF6N2

27
C9H9ClF6N2
C 2.2580 0.6009 -0.3283
C 1.0948 0.4918 0.6557
C 0.8315 1.8827 1.2137
C 1.4060 -0.4121 1.8490
N -0.0942 -0.0798 -0.0792
C -1.3535 0.4162 -0.3709
C -1.9506 1.7770 -0.1007
F -1.2479 2.7642 -0.6752
F -2.0489 2.0582 1.2047
F -3.1711 1.8270 -0.6008
N -2.1065 -0.4400 -1.0179
C -1.3478 -1.5486 -1.1750
C -1.8457 -2.7664 -1.8822
F -1.7514 -3.8559 -1.1076
F -1.1309 -3.0190 -2.9877
F -3.1135 -2.6302 -2.2406
C -0.1158 -1.3541 -0.6190
Cl 1.1592 -2.4813 -0.6285
H 2.5394 -0.3540 -0.7586
H 1.9979 1.2866 -1.1339
H 3.1219 1.0038 0.1985
H 1.7466 2.1864 1.7184
H 0.6259 2.6130 0.4395
H 0.0331 1.8876 1.9476
H 2.2328 0.0277 2.4050
H 0.5413 -0.4633 2.5097
H 1.6895 -1.4183 1.5643

Frequencies (harmonic, cm-1): 15, 26, 49, 76, 100, 111, 161, 168, 203, 218, 225, 242, 256, 281, 289, 315, 348, 356, 379, 392, 410, 418, 463, 489, 513, 562, 564, 592, 612, 632, 682, 730, 746, 753, 785, 840, 946, 954, 975, 1002, 1064, 1067, 1091, 1173, 1178, 1188, 1217, 1240, 1250, 1252, 1273, 1296, 1335, 1412, 1415, 1420, 1435, 1445, 1487, 1500, 1504, 1513, 1526, 1527, 1542, 1608, 3052, 3056, 3078, 3124, 3127, 3154, 3169, 3179, 3195
Zero-point energy: 484.3 kJ/mol
Entropy at 298.15 K (vibrations below 60 cm^-1 counted as 60): 554.8 J/(mol K)
Rotational constants (GHz): 0.505, 0.313, 0.217

## C#C[C@](O)(C#N)CO, C5H5NO2

13
C5H5NO2
C 0.2098 1.1179 2.4880
C 0.3369 0.6885 1.3718
C 0.4136 0.1385 0.0189
O 1.6287 -0.5477 -0.1442
C 0.3015 1.2312 -0.9859
N 0.1522 2.0029 -1.8341
C -0.7637 -0.8247 -0.2262
O -0.6052 -1.4521 -1.4787
H 0.1197 1.5023 3.4738
H 1.5022 -1.1276 -0.9063
H -0.7111 -1.6011 0.5326
H -1.7091 -0.2889 -0.1415
H -0.8755 -0.8392 -2.1681

Frequencies (harmonic, cm-1): 110, 124, 140, 182, 240, 317, 374, 437, 484, 495, 516, 566, 613, 671, 690, 742, 933, 1039, 1095, 1106, 1157, 1257, 1371, 1405, 1419, 1498, 2192, 2282, 3067, 3144, 3462, 3751, 3816
Zero-point energy: 243.4 kJ/mol
Entropy at 298.15 K (vibrations below 60 cm^-1 counted as 60): 372.7 J/(mol K)
Rotational constants (GHz): 2.633, 1.816, 1.417